Conformers (calculated, isolated molecules, atoms numbered as in the SMILES, hydrogens last, ±0.4 kJ/mol):

CC(=O)C(=O)CCC(=O)[SiH3]

conformer,shape,ΔE (kJ/mol)
1,C1-C2-C4-O5 -20°; C2-C4-C6-C7 -133°; C4-C6-C7-C8 59°; C6-C7-C8-O9 -10°,0.0
2,C1-C2-C4-O5 14°; C2-C4-C6-C7 153°; C4-C6-C7-C8 -63°; C6-C7-C8-O9 1°,0.8
3,C1-C2-C4-O5 11°; C2-C4-C6-C7 164°; C4-C6-C7-C8 -66°; C6-C7-C8-O9 -4°,1.1
4,C1-C2-C4-O5 -12°; C2-C4-C6-C7 -165°; C4-C6-C7-C8 66°; C6-C7-C8-O9 2°,1.2
5,C1-C2-C4-O5 27°; C2-C4-C6-C7 40°; C4-C6-C7-C8 45°; C6-C7-C8-O9 -16°,3.4

CC(=O)C(=O)CCC(=O)[Si](C)(C)C

conformer,shape,ΔE (kJ/mol)
1,C1-C2-C4-O5 -25°; C2-C4-C6-C7 -129°; C4-C6-C7-C8 57°; C6-C7-C8-O9 -9°; C7-C8-Si10-C11 -133°,0.0
2,C1-C2-C4-O5 24°; C2-C4-C6-C7 130°; C4-C6-C7-C8 -57°; C6-C7-C8-O9 8°; C7-C8-Si10-C11 147°,0.0
3,C1-C2-C4-O5 23°; C2-C4-C6-C7 129°; C4-C6-C7-C8 -57°; C6-C7-C8-O9 9°; C7-C8-Si10-C11 -132°,0.0
4,C1-C2-C4-O5 30°; C2-C4-C6-C7 37°; C4-C6-C7-C8 43°; C6-C7-C8-O9 -7°; C7-C8-Si10-C11 -22°,3.2
5,C1-C2-C4-O5 -5°; C2-C4-C6-C7 -180°; C4-C6-C7-C8 64°; C6-C7-C8-O9 34°; C7-C8-Si10-C11 124°,3.6